Reaction enthalpies from bond strengths, calculated (isolated molecules, 298.15 K, bond dissociation enthalpies in kJ/mol, from a machine-learned potential, ±1.9 kJ/mol):

COCC(=N)OC + N → CN + COC(=N)CO
Broken: C-O in COCC(=N)OC 350.8, N-H in N 448.6
Formed: C-N in CN 352.4, O-H in COC(=N)CO 440.8
ΔH = 799.4 - 793.2 = 6.2 kJ/mol